## Torsional energies (calculated, gas phase, the rest relaxed at each angle, atoms numbered as in the SMILES, hydrogens last, machine-learned potential, ±0.4 kJ/mol)

### O=[N+]([O-])[C@@H](Br)CF

{"n2_c4_c6_f7_angle_degrees": 0, "energy_kj_per_mol": 28}
{"n2_c4_c6_f7_angle_degrees": 60, "energy_kj_per_mol": 0}
{"n2_c4_c6_f7_angle_degrees": 120, "energy_kj_per_mol": 18}
{"n2_c4_c6_f7_angle_degrees": 180, "energy_kj_per_mol": 8}
{"n2_c4_c6_f7_angle_degrees": 240, "energy_kj_per_mol": 28}
{"n2_c4_c6_f7_angle_degrees": 300, "energy_kj_per_mol": 8}

### CC(=O)/C=[N+](/C)[O-]

{"c1_c2_c4_n5_angle_degrees": 0, "energy_kj_per_mol": 0}
{"c1_c2_c4_n5_angle_degrees": 60, "energy_kj_per_mol": 16}
{"c1_c2_c4_n5_angle_degrees": 120, "energy_kj_per_mol": 34}
{"c1_c2_c4_n5_angle_degrees": 180, "energy_kj_per_mol": 23}
{"c1_c2_c4_n5_angle_degrees": 240, "energy_kj_per_mol": 34}
{"c1_c2_c4_n5_angle_degrees": 300, "energy_kj_per_mol": 16}

### C#CCC(F)F

{"c2_c3_c4_f5_angle_degrees": 0, "energy_kj_per_mol": 20}
{"c2_c3_c4_f5_angle_degrees": 60, "energy_kj_per_mol": 0}
{"c2_c3_c4_f5_angle_degrees": 120, "energy_kj_per_mol": 11}
{"c2_c3_c4_f5_angle_degrees": 180, "energy_kj_per_mol": 0}
{"c2_c3_c4_f5_angle_degrees": 240, "energy_kj_per_mol": 11}
{"c2_c3_c4_f5_angle_degrees": 300, "energy_kj_per_mol": 0}

### CO[C@@H]1COC1=O

{"c1_o2_c3_c4_angle_degrees": 0, "energy_kj_per_mol": 23}
{"c1_o2_c3_c4_angle_degrees": 60, "energy_kj_per_mol": 3}
{"c1_o2_c3_c4_angle_degrees": 120, "energy_kj_per_mol": 14}
{"c1_o2_c3_c4_angle_degrees": 180, "energy_kj_per_mol": 0}
{"c1_o2_c3_c4_angle_degrees": 240, "energy_kj_per_mol": 10}
{"c1_o2_c3_c4_angle_degrees": 300, "energy_kj_per_mol": 11}

### FC(F)CCBr

{"c2_c4_c5_br6_angle_degrees": 0, "energy_kj_per_mol": 36}
{"c2_c4_c5_br6_angle_degrees": 60, "energy_kj_per_mol": 12}
{"c2_c4_c5_br6_angle_degrees": 120, "energy_kj_per_mol": 13}
{"c2_c4_c5_br6_angle_degrees": 180, "energy_kj_per_mol": 0}
{"c2_c4_c5_br6_angle_degrees": 240, "energy_kj_per_mol": 13}
{"c2_c4_c5_br6_angle_degrees": 300, "energy_kj_per_mol": 12}

### CC#C/C=N/O

{"c4_n5_o6_h11_angle_degrees": 0, "energy_kj_per_mol": 22}
{"c4_n5_o6_h11_angle_degrees": 60, "energy_kj_per_mol": 35}
{"c4_n5_o6_h11_angle_degrees": 120, "energy_kj_per_mol": 20}
{"c4_n5_o6_h11_angle_degrees": 180, "energy_kj_per_mol": 0}
{"c4_n5_o6_h11_angle_degrees": 240, "energy_kj_per_mol": 20}
{"c4_n5_o6_h11_angle_degrees": 300, "energy_kj_per_mol": 35}